Proton affinities of Cc1cc(CO)ccn1 (computed, isolated molecules, 298.15 K, ±0.5 kcal/mol)

| ion formed | atom | proton affinity (kcal/mol) |
| --- | --- | --- |
| Cc1cc(CO)cc[nH+]1 | N | 230.9 |